Calculated heats of reaction (isolated molecules, 298.15 K, ±0.5 kcal/mol):

| reaction | type | heat of reaction (kcal/mol) | Gibbs energy of reaction (kcal/mol) |
| --- | --- | --- | --- |
| C#CCC(O)CSC -> C#CC=CCSC + O | loss of water | 9.2 | -2.1 |
| C#CCC(O)CSC + C -> C#CCCO + CCSC | exchange of groups with methane | 8.3 | 5.7 |